Electron affinities of radicals, calculated (isolated molecules, 298.15 K, machine-learned potential, ±0.4 kcal/mol)

| radical | anion | electron affinity (kcal/mol) |
| --- | --- | --- |
| [O]CC=Cc1cccc(Cc2ccccc2)c1 | [O-]CC=Cc1cccc(Cc2ccccc2)c1 | 51.1 |
| CN(C)C=CCC[O] | CN(C)C=CCC[O-] | 42.8 |
| C[C](C)C(=O)O | C[C-](C)C(=O)O | 32.7 |
| CC(C)C([O])=O | CC(C)C(=O)[O-] | 76.7 |